Calculated positions (Å) and forces (eV/Å, ±0.009), distorted molecules. Atoms in the order of the SMILES, hydrogens last

# O/C=C/Oc1ccccc1

Energy above the relaxed shape: 0.802 eV

atom x y z Fx Fy Fz
O1 2.783 -1.582 2.848 0.913 -6.261 -3.325
C2 1.728 -0.918 2.440 -1.321 2.467 0.579
C3 0.800 -1.155 1.517 0.250 -0.391 -0.086
O4 -0.278 -0.306 1.397 -0.028 0.008 0.032
C5 -0.539 0.178 0.140 0.034 0.004 0.016
C6 0.390 0.158 -0.893 0.030 -0.011 0.001
C7 0.038 0.686 -2.134 -0.022 0.004 0.000
C8 -1.221 1.232 -2.340 0.004 -0.010 0.025
C9 -2.138 1.253 -1.292 -0.020 0.008 0.002
C10 -1.804 0.726 -0.053 -0.002 0.001 -0.007
H11 2.724 -2.527 2.190 0.793 3.748 3.026
H12 1.703 -0.031 3.054 -0.643 0.472 -0.216
H13 0.797 -2.028 0.874 0.007 -0.050 -0.014
H14 1.379 -0.244 -0.728 -0.017 0.004 -0.001
H15 0.761 0.671 -2.937 0.006 0.001 -0.007
H16 -1.486 1.640 -3.304 -0.006 0.012 -0.025
H17 -3.121 1.677 -1.440 0.019 -0.008 0.000
H18 -2.504 0.729 0.770 0.004 0.000 0.002

# OB(O)[C@H]1CC[C@H](c2cccs2)C1

Energy above the relaxed shape: 0.300 eV

atom x y z Fx Fy Fz
O1 0.555 2.550 2.899 0.480 -0.908 -0.961
B2 -0.550 2.087 2.244 0.237 1.099 0.076
O3 -1.749 2.447 2.777 0.750 0.274 1.031
C4 -0.387 1.355 0.882 1.408 -1.417 0.767
C5 0.543 1.997 -0.127 0.400 1.978 0.278
C6 0.826 0.931 -1.145 0.828 -0.002 -0.855
C7 0.932 -0.360 -0.338 -0.899 -1.012 0.046
C8 0.182 -1.512 -0.976 0.091 -0.102 -0.174
C9 0.692 -2.681 -1.496 -1.390 0.756 0.459
C10 -0.292 -3.548 -2.017 -0.440 -0.011 -0.099
C11 -1.553 -3.052 -1.921 -0.103 0.718 0.118
S12 -1.542 -1.486 -1.176 0.165 -0.327 -0.138
C13 0.380 -0.011 1.067 0.846 1.147 0.558
H14 0.370 2.974 3.716 -0.355 0.504 0.864
H15 -2.479 2.196 2.258 -1.219 -0.470 -0.808
H16 -1.343 1.135 0.454 -0.672 -0.059 -0.553
H17 0.069 2.888 -0.555 0.210 -0.095 -0.137
H18 1.491 2.371 0.370 -1.013 -0.596 -0.375
H19 0.023 0.858 -1.878 -0.101 0.017 0.107
H20 1.751 1.104 -1.725 -0.415 0.040 0.276
H21 1.948 -0.708 -0.277 0.522 0.008 0.124
H22 1.695 -2.942 -1.459 1.692 -0.222 0.061
H23 -0.093 -4.501 -2.454 0.197 -0.395 -0.195
H24 -2.473 -3.452 -2.307 -0.039 -0.106 0.102
H25 1.219 0.168 1.800 -0.684 -0.173 -0.816
H26 -0.227 -0.784 1.478 -0.495 -0.649 0.244

# O=[N+]([O-])[C@H](O)[C@@H](O)COC(F)(F)F

Energy above the relaxed shape: 0.374 eV

atom x y z Fx Fy Fz
O1 -1.838 -2.702 -0.765 -0.003 0.009 0.044
N2 -1.481 -1.739 -1.414 0.044 0.031 -0.138
O3 -1.313 -1.715 -2.628 -0.007 -0.020 -0.004
C4 -1.133 -0.460 -0.656 2.448 0.769 -5.771
O5 -1.710 0.624 -1.258 -0.012 0.070 -0.049
C6 0.398 -0.388 -0.657 0.031 0.017 -0.077
O7 0.860 0.032 -1.922 -0.011 -0.034 -0.013
C8 0.881 0.662 0.319 0.010 -0.017 0.006
O9 0.486 0.206 1.618 -0.011 -0.010 -0.021
C10 0.847 1.005 2.634 0.003 0.021 -0.017
F11 0.319 2.227 2.529 0.000 0.000 -0.002
F12 2.171 1.162 2.709 -0.002 -0.004 -0.001
F13 0.423 0.459 3.756 -0.006 -0.008 0.023
H14 -1.495 -0.589 0.219 -2.495 -0.859 6.005
H15 -1.159 0.863 -2.013 -0.003 -0.003 -0.010
H16 0.804 -1.362 -0.372 0.007 -0.002 0.006
H17 0.605 -0.633 -2.572 0.013 0.026 0.021
H18 1.964 0.742 0.256 -0.006 0.002 -0.001
H19 0.422 1.625 0.101 -0.001 0.012 0.001